Geometry and vibrations of COc1ccc(CC(=O)/N=C/C(=O)O)cc1, C11H11NO4, computed (isolated molecules, Å, at the energy minimum):

Frequencies (harmonic, cm-1): 20, 30, 38, 63, 83, 109, 134, 169, 194, 218, 257, 277, 329, 366, 412, 424, 430, 492, 522, 544, 579, 645, 656, 666, 690, 724, 741, 801, 828, 843, 861, 888, 924, 949, 960, 983, 995, 1031, 1079, 1110, 1137, 1183, 1198, 1214, 1222, 1246, 1256, 1291, 1305, 1338, 1341, 1358, 1405, 1456, 1473, 1481, 1508, 1517, 1555, 1629, 1664, 1698, 1790, 1840, 3024, 3069, 3095, 3126, 3134, 3163, 3176, 3177, 3209, 3225, 3676
Zero-point energy: 130.4 kcal/mol
Entropy at 298.15 K (vibrations below 60 cm^-1 counted as 60): 518.9 J/(mol K)
Rotational constants (GHz): 0.699, 0.349, 0.262

27
COc1ccc(CC(=O)/N=C/C(=O)O)cc1
C 0.010 -1.352 -0.501
H -1.703 0.510 -2.780
H 0.125 -1.156 -2.639
C 2.458 -1.539 -0.666
C -0.380 -0.830 -1.739
C -0.647 -0.909 0.639
H -0.359 -1.297 1.608
H 3.703 -0.038 2.163
H -4.421 2.657 -0.057
H 1.810 0.990 -0.424
H -2.992 2.427 0.974
C -1.674 0.032 0.568
O -3.028 1.458 -0.861
O 2.398 2.582 1.568
H 1.116 -3.084 -1.173
O 3.540 0.876 2.446
H 1.221 -2.762 0.571
H -4.201 1.127 0.819
C 1.176 -2.304 -0.417
N 2.808 -0.660 0.392
C -2.048 0.542 -0.671
C -1.396 0.103 -1.827
C 2.778 1.446 1.511
C 2.411 0.544 0.366
O 3.151 -1.653 -1.641
C -3.691 1.937 0.295
H -2.162 0.351 1.475